Isomers (computed, gas phase, 298.15 K)

**C15H25NSSi (±3 kJ/mol)**

| isomer | ΔH relative to the lowest isomer listed (kJ/mol) |
| --- | --- |
| CSc1ccccc1N[C@H]1CCC[C@@H]1[Si](C)(C)C | 0.0 |
| CSc1ccc2c(c1[Si](C)(C)C)CC[C@H](CN)C2 | 7.6 |
| C[Si](C)(C)[C@]1(Nc2ccccc2)CCCCCS1 | 31.2 |

**C9H14O2S (±0.9 kJ/mol)**

| isomer | ΔH relative to the lowest isomer listed (kJ/mol) |
| --- | --- |
| C=C[C@H](S/C=C/CCO)[C@H]1CO1 | 0.0 |
| C=C[C@H](S/C=C\CCO)[C@@H]1CO1 | 4.1 |
| C=C[C@H](S/C=C\CCO)[C@H]1CO1 | 6.2 |
| C=C[C@H](S/C=C/CCO)[C@@H]1CO1 | 10.5 |

**C6H11FN2O2 (±0.9 kJ/mol)**

| isomer | ΔH relative to the lowest isomer listed (kJ/mol) |
| --- | --- |
| C[C@H]1C[C@H](F)O[C@H](/C=N/O)N1 | 0.0 |
| C[C@H]1C[C@H](F)O[C@H](/C=N\O)N1 | 6.0 |
| C[C@H]1C[C@@H](F)O[C@H](/C=N\O)N1 | 7.6 |
| C[C@H]1C[C@@H](F)O[C@H](/C=N/O)N1 | 7.9 |

**C6H10O3Si (±0.8 kJ/mol)**

| isomer | ΔH relative to the lowest isomer listed (kJ/mol) |
| --- | --- |
| C=C([SiH3])CO/C=C/C(=O)O | 0.0 |
| C=C([SiH3])CO/C=C\C(=O)O | 18.2 |

**C16H15NO2S2 (±1.3 kJ/mol)**

| isomer | ΔH relative to the lowest isomer listed (kJ/mol) |
| --- | --- |
| C[C@H]1Sc2ccccc2[C@@H]1C(=O)CC(=O)Nc1cccs1 | 0.0 |
| C[C@H]1Sc2ccccc2[C@H]1C(=O)CC(=O)Nc1cccs1 | 2.1 |

**C12H13NO3 (±1.1 kJ/mol)**

| isomer | ΔH relative to the lowest isomer listed (kJ/mol) |
| --- | --- |
| C=C(C)/C=N/OC(=O)COc1ccccc1 | 0.0 |
| C=C(C)/C=N\OC(=O)COc1ccccc1 | 11.9 |